# Geometry (computed, isolated molecules, Å, at the energy minimum)

28
C12H14BrN
H -0.2902 1.3760 2.5999
C -1.4104 -0.8407 -0.5912
C 0.4914 0.2591 -1.1851
C 0.4018 0.2367 0.1824
H 3.1729 1.8797 1.3340
H 2.1853 2.2973 -0.0689
H -1.0829 -0.5966 1.4709
C -1.1219 -0.7224 -2.9947
C -2.6006 -1.5418 -0.7422
C 0.5571 1.8265 2.0817
H -2.6826 -1.6578 -4.1177
H -3.9775 -2.3781 -2.1413
H 2.4967 0.0668 2.8935
C 1.3149 0.7973 1.2361
C -0.6560 -0.4229 -1.7086
H 0.9983 -0.8298 2.6584
H -0.5637 -0.4145 -3.8677
C 2.5077 1.4761 0.5707
H 1.2831 0.7114 -1.7557
C -3.0540 -1.8333 -2.0133
Br -3.5527 -2.0724 0.8000
N -0.7542 -0.4338 0.5372
H 1.2214 2.2503 2.8357
H 3.0737 0.7682 -0.0345
H 2.3529 -1.0840 1.5561
H 0.1801 2.6361 1.4573
C 1.8189 -0.3339 2.1388
C -2.3098 -1.4198 -3.1319
SMILES: CC(C)(C)c1cc2cccc(Br)c2[nH]1

18
C6H9NO2
C 0.6724 0.1193 -1.1255
H 0.0125 -1.4845 1.6321
H -1.4984 1.6025 2.6141
C 1.4628 2.3473 -2.3533
O 0.0025 -3.2204 -0.1713
H 0.9482 2.4610 -3.3056
O -0.6917 0.4126 1.1986
C -1.4090 0.5411 2.4044
H -0.8838 0.0519 3.2304
H -1.5023 -1.4339 0.7352
C 0.2297 -1.0476 -0.4386
C -0.5323 -0.9364 0.8542
H 0.2774 -4.0013 -0.6560
C 1.0305 1.1298 -1.6799
H 1.2459 3.2194 -1.7398
H 2.5336 2.3196 -2.5458
H -2.4084 0.1040 2.3173
N 0.5104 -2.1845 -0.9706
SMILES: CC#C/C(COC)=N/O